Tautomeric equilibria, computed (isolated molecules, 298.15 K, from a machine-learned potential, ±0.4 kcal/mol):

| tautomer A | tautomer B | ΔH (A to B) (kcal/mol) | ΔG (A to B) (kcal/mol) |
| --- | --- | --- | --- |
| CSC1CCCC1C=O | CSC1CCCC1=CO | 4.8 | 5.4 |